Conformers (calculated, gas phase, atoms numbered as in the SMILES, hydrogens last, ±0.1 kcal/mol)

C[C@@H](C/C=N/c1ccnc(S(C)(=O)=O)n1)c1ccccc1Br

| conformer | shape | energy above the lowest (kcal/mol) |
| --- | --- | --- |
| 1 | C1-C2-C3-C4 72°; C2-C3-C4-N5 115°; C4-N5-C6-C7 -148°; N9-C10-S11-C12 -3°; C1-C2-C16-C17 -35° | 0.00 |
| 2 | C1-C2-C3-C4 -62°; C2-C3-C4-N5 120°; C4-N5-C6-C7 -147°; N9-C10-S11-C12 -3°; C1-C2-C16-C17 -26° | 1.14 |
| 3 | C1-C2-C3-C4 -176°; C2-C3-C4-N5 115°; C4-N5-C6-C7 149°; N9-C10-S11-C12 2°; C1-C2-C16-C17 -44° | 1.25 |
| 4 | C1-C2-C3-C4 -176°; C2-C3-C4-N5 115°; C4-N5-C6-C7 145°; N9-C10-S11-C12 180°; C1-C2-C16-C17 -44° | 2.22 |
| 5 | C1-C2-C3-C4 -62°; C2-C3-C4-N5 118°; C4-N5-C6-C7 -145°; N9-C10-S11-C12 -173°; C1-C2-C16-C17 -28° | 2.43 |

C[C@@](CC=O)([C@@H]1CCCN1)[C@@H](N)Cl

| conformer | shape | energy above the lowest (kcal/mol) |
| --- | --- | --- |
| 1 | C1-C2-C3-C4 -173°; C2-C3-C4-O5 -84°; C1-C2-C6-C7 -56°; C1-C2-C11-N12 176°; C2-C11-N12-H29 58°; hydrogen bond N10-H···O5 2.03 Å; hydrogen bond N12-H···N10 2.09 Å | 0.00 |
| 2 | C1-C2-C3-C4 173°; C2-C3-C4-O5 159°; C1-C2-C6-C7 -76°; C1-C2-C11-N12 166°; C2-C11-N12-H29 59°; hydrogen bond N12-H···N10 2.13 Å | 1.04 |
| 3 | C1-C2-C3-C4 57°; C2-C3-C4-O5 131°; C1-C2-C6-C7 55°; C1-C2-C11-N12 60°; C2-C11-N12-H29 67° | 1.57 |
| 4 | C1-C2-C3-C4 -55°; C2-C3-C4-O5 -13°; C1-C2-C6-C7 69°; C1-C2-C11-N12 46°; C2-C11-N12-H29 180°; hydrogen bond N12-H···O5 1.96 Å | 2.33 |
| 5 | C1-C2-C3-C4 -160°; C2-C3-C4-O5 127°; C1-C2-C6-C7 -49°; C1-C2-C11-N12 179°; C2-C11-N12-H29 -177°; hydrogen bond N12-H···N10 2.16 Å | 2.83 |